Calculated positions (Å), relaxed molecules. Atoms in no particular order

atom x y z
C1 -0.769 -0.108 1.521
C2 -2.119 0.801 -0.224
C3 3.759 0.290 -0.841
H4 1.777 -2.233 -1.770
C5 -3.098 1.133 0.702
H6 -4.010 1.614 0.371
H7 0.597 -0.526 -2.865
H8 -0.580 -1.648 -2.159
H9 0.121 -0.626 1.851
C10 0.140 -0.127 -0.815
N11 -3.933 1.124 2.984
H12 2.992 -2.256 -0.481
H13 -1.596 -0.032 3.497
C14 2.700 -1.777 -1.427
C15 -0.923 0.186 0.162
H16 -4.555 1.864 2.703
H17 1.672 0.463 0.501
C18 -0.247 -0.607 -2.184
H19 4.081 -0.061 0.150
H20 3.477 -1.970 -2.166
C21 -2.920 0.853 2.057
H22 -1.073 -0.022 -2.586
N23 2.527 -0.339 -1.276
C24 1.429 0.021 -0.463
H25 -3.600 1.272 3.922
H26 3.627 1.370 -0.801
C27 -1.742 0.223 2.455
H28 -2.287 1.049 -1.262
H29 4.551 0.067 -1.555

Bonds of each atom but hydrogen, with their lengths:
C1: H9 1.081, C15 1.399, C27 1.389
C2: C5 1.388, C15 1.399, H28 1.080
C3: H19 1.100, N23 1.450, H26 1.089, H29 1.089
C5: C2 1.388, H6 1.083, C21 1.395
C10: C15 1.477, C18 1.501, C24 1.344
N11: H16 1.007, C21 1.400, H25 1.006
C14: H4 1.085, H12 1.100, H20 1.090, N23 1.456
C15: C1 1.399, C2 1.399, C10 1.477
C18: H7 1.088, H8 1.093, C10 1.501, H22 1.089
C21: C5 1.395, N11 1.400, C27 1.394
N23: C3 1.450, C14 1.456, C24 1.413
C24: C10 1.344, H17 1.088, N23 1.413
C27: C1 1.389, H13 1.083, C21 1.394

Double bond: C10=C24
Aromatic bonds: C1:C15, C1:C27, C2:C5, C2:C15, C5:C21, C21:C27

SMILES: C/C(=C\N(C)C)c1ccc(N)cc1

Atoms in the order of the SMILES: C18, C10, C24, N23, C3, C14, C15, C1, C27, C21, N11, C5, C2

atom x y z
F1 -2.865 2.832 0.491
C2 2.355 -0.847 -1.494
H3 2.501 -2.886 -0.715
N4 0.291 -0.601 0.549
C5 -1.080 1.350 0.141
H6 -0.503 2.806 1.445
C7 2.065 -1.908 -0.540
C8 -0.737 -0.113 -0.175
H9 1.040 -2.398 1.258
H10 1.651 -0.033 -1.610
O11 3.017 -0.893 -0.221
C12 0.817 -1.921 0.305
H13 2.990 -1.056 -2.344
H14 -0.692 1.947 -0.685
F15 -3.188 0.773 1.042
H16 0.043 -2.497 -0.199
H17 -0.947 1.417 2.174
H18 0.795 0.049 1.131
N19 -0.461 1.799 1.372
F20 -3.157 1.356 -1.039
C21 -2.592 1.563 0.139
O22 -1.342 -0.740 -1.024

Bonds of each atom but hydrogen, with their lengths:
F1: C21 1.345
C2: C7 1.456, H10 1.082, O11 1.436, H13 1.081
N4: C8 1.349, C12 1.442, H18 1.008
C5: C8 1.536, H14 1.091, N19 1.449, C21 1.527
C7: C2 1.456, H3 1.085, O11 1.428, C12 1.507
C8: N4 1.349, C5 1.536, O22 1.217
O11: C2 1.436, C7 1.428
C12: N4 1.442, C7 1.507, H9 1.089, H16 1.089
F15: C21 1.340
N19: C5 1.449, H6 1.011, H17 1.013
F20: C21 1.323
C21: F1 1.345, C5 1.527, F15 1.340, F20 1.323
O22: C8 1.217

Double bond: C8=O22

SMILES: N[C@@H](C(=O)NC[C@H]1CO1)C(F)(F)F

Atoms in the order of the SMILES: N19, C5, C8, O22, N4, C12, C7, C2, O11, C21, F1, F20, F15

atom x y z
C1 -2.084 -2.506 0.421
H2 0.755 -3.178 1.972
Si3 -0.629 -1.433 0.875
H4 1.123 -3.067 0.247
C5 -0.926 -0.195 -1.778
H6 -2.286 -3.233 1.208
H7 1.072 1.102 0.327
C8 1.871 3.302 -0.610
N9 0.534 0.817 -0.474
H10 -0.622 1.225 -3.485
C11 2.245 3.752 0.443
C12 0.893 -2.485 1.140
C13 -0.383 0.909 -2.483
H14 2.579 4.172 1.360
H15 -0.130 0.158 2.717
H16 -1.162 -1.149 3.282
H17 -2.984 -1.909 0.273
C18 0.518 1.520 -1.642
H19 1.763 -1.866 1.364
H20 -1.891 -3.058 -0.500
C21 -0.976 -0.475 2.444
H22 0.885 3.450 -2.452
H23 -1.848 0.168 2.326
C24 -0.351 -0.243 -0.519
H25 2.293 2.407 -2.445
H26 -1.669 -0.885 -2.144
C27 1.415 2.702 -1.864

Bonds of each atom but hydrogen, with their lengths:
C1: Si3 1.864, H6 1.090, H17 1.090, H20 1.091
Si3: C1 1.864, C12 1.869, C21 1.871, C24 1.854
C5: C13 1.418, C24 1.385, H26 1.078
C8: C11 1.205, C27 1.463
N9: H7 1.006, C18 1.363, C24 1.382
C11: C8 1.205, H14 1.062
C12: H2 1.092, Si3 1.869, H4 1.090, H19 1.091
C13: C5 1.418, H10 1.077, C18 1.376
C18: N9 1.363, C13 1.376, C27 1.500
C21: Si3 1.871, H15 1.091, H16 1.091, H23 1.090
C24: Si3 1.854, C5 1.385, N9 1.382
C27: C8 1.463, C18 1.500, H22 1.089, H25 1.093

Triple bond: C8#C11
Aromatic bonds: C5:C13, C5:C24, N9:C18, N9:C24, C13:C18

SMILES: C#CCc1ccc([Si](C)(C)C)[nH]1

Atoms in the order of the SMILES: C11, C8, C27, C18, C13, C5, C24, Si3, C12, C1, C21, N9

atom x y z
H1 -2.112 -1.170 1.253
O2 2.834 2.276 -0.406
C3 -1.373 0.262 -0.874
H4 1.308 2.175 0.916
H5 -0.043 0.287 1.409
C6 1.488 0.312 -0.075
H7 2.024 -0.253 -0.830
C8 1.827 1.573 0.183
C9 0.375 -0.383 0.638
H10 -2.116 -0.115 -1.574
H11 -1.889 0.877 -0.119
H12 0.764 -1.262 1.158
N13 -0.663 -0.853 -0.272
C14 -1.598 -1.704 0.438
H15 -2.352 -2.074 -0.254
H16 3.273 1.709 -1.045
H17 -1.072 -2.556 0.864
H18 -0.677 0.900 -1.414

Bonds of each atom but hydrogen, with their lengths:
O2: C8 1.362, H16 0.960
C3: H10 1.088, H11 1.102, N13 1.452, H18 1.088
C6: H7 1.085, C8 1.331, C9 1.493
C8: O2 1.362, H4 1.081, C6 1.331
C9: H5 1.104, C6 1.493, H12 1.093, N13 1.458
N13: C3 1.452, C9 1.458, C14 1.450
C14: H1 1.102, N13 1.450, H15 1.088, H17 1.088

Double bond: C6=C8

SMILES: CN(C)C/C=C/O

Atoms in the order of the SMILES: C3, N13, C14, C9, C6, C8, O2